Computed proton affinities (gas phase, 298.15 K, from a machine-learned potential, ±1.9 kJ/mol)

**c1nc2c([nH]1)CCC2**

{"ion_formed": "c1[nH]c2c([nH+]1)CCC2", "atom": "N", "proton_affinity_kj_per_mol": 972.6}

**CSc1cc(S)[nH]n1**

{"ion_formed": "CSc1cc(S)[nH][nH+]1", "atom": "N", "proton_affinity_kj_per_mol": 905.2}
{"ion_formed": "C[SH+]c1cc(S)[nH]n1", "atom": "S", "proton_affinity_kj_per_mol": 833.2}
{"ion_formed": "CSc1cc([SH2+])[nH]n1", "atom": "S", "proton_affinity_kj_per_mol": 742.0}

**CC(C)CCc1cccc(CO)c1**

{"ion_formed": "CC(C)CCc1cccc(C[OH2+])c1", "atom": "O", "proton_affinity_kj_per_mol": 809.1}